# Geometry and vibrations (calculated, gas phase, Å, at the energy minimum)

## O[C@@H]1CC[C@@H]1c1ccco1, C8H10O2

20
O[C@@H]1CC[C@@H]1c1ccco1 C8H10O2
C 1.005 0.560 -1.883
H -3.064 -1.529 -0.008
C -0.223 -0.321 0.801
C 1.689 -0.411 -0.895
H -2.547 -1.699 2.667
H 1.633 0.563 1.143
C 1.001 0.329 0.289
H 1.453 -1.466 -0.999
H -1.176 1.589 -0.698
H 1.588 0.946 -2.715
O -0.457 2.224 -0.631
C -1.923 -1.286 1.896
C 0.743 1.510 -0.701
H -0.062 -0.567 2.949
C -0.624 -0.696 2.042
H 1.540 2.245 -0.603
O -1.197 -0.634 -0.112
C -2.218 -1.222 0.578
H 2.769 -0.283 -0.864
H 0.069 0.147 -2.254

Harmonic vibrations (cm^-1): 51, 105, 135, 183, 280, 372, 384, 441, 518, 608, 631, 692, 726, 744, 757, 817, 878, 894, 904, 922, 943, 974, 994, 1025, 1053, 1092, 1104, 1153, 1171, 1183, 1227, 1236, 1254, 1263, 1267, 1290, 1329, 1362, 1419, 1446, 1483, 1504, 1556, 1647, 3075, 3079, 3089, 3102, 3132, 3145, 3259, 3269, 3292, 3811
Zero-point energy: 104.7 kcal/mol
Entropy at 298.15 K (vibrations below 60 cm^-1 counted as 60): 383.7 J/(mol K)
Rotational constants (GHz): 2.685, 1.012, 0.946

## O[C@@H]1CC[C@H]1c1ccco1, C8H10O2

20
O[C@@H]1CC[C@H]1c1ccco1 C8H10O2
H 2.453 2.286 0.409
H -3.121 -2.802 0.500
H 2.427 1.672 -1.262
C -0.574 -0.788 0.019
H 1.790 -0.014 1.232
C 0.467 1.575 -0.384
H 2.661 -0.593 -0.204
C 1.991 1.574 -0.269
C 1.898 0.091 0.155
H -1.010 2.343 -1.376
O -0.053 2.348 -1.436
C -1.846 -1.487 1.663
H -1.530 -1.926 -1.562
C -1.472 -1.650 -0.524
H -2.138 -1.513 2.696
C 0.514 0.033 -0.542
O -0.793 -0.677 1.363
H 0.634 -0.197 -1.600
H 0.004 1.833 0.572
C -2.303 -2.107 0.550

Harmonic vibrations (cm^-1): 48, 94, 120, 205, 256, 280, 386, 412, 452, 590, 610, 684, 736, 746, 805, 822, 876, 890, 900, 939, 942, 966, 1003, 1030, 1070, 1090, 1120, 1144, 1183, 1212, 1220, 1238, 1254, 1265, 1273, 1280, 1306, 1372, 1422, 1434, 1491, 1512, 1554, 1644, 3037, 3076, 3082, 3089, 3137, 3150, 3256, 3267, 3292, 3840
Zero-point energy: 104.5 kcal/mol
Entropy at 298.15 K (vibrations below 60 cm^-1 counted as 60): 389.6 J/(mol K)
Rotational constants (GHz): 2.940, 0.848, 0.775

## C=C(/C=C/S)C1CC1, C7H10S

18
C=C(/C=C/S)C1CC1 C7H10S
S -1.938 -2.954 1.559
H 1.790 0.489 -1.976
H 0.204 -2.471 -0.423
H 0.864 1.142 1.601
H -0.680 2.113 1.600
H -1.641 -0.623 1.187
H 1.550 2.202 -0.546
C -0.285 0.983 -0.285
C 0.506 2.256 -0.281
C 0.336 -0.315 -0.664
H 1.808 -1.349 -1.769
C -0.224 -1.533 -0.084
C 1.370 -0.393 -1.516
H -1.329 1.076 -0.557
C 0.094 1.632 1.023
H 0.003 3.159 -0.591
H -1.218 -3.868 0.899
C -1.210 -1.546 0.824

Harmonic vibrations (cm^-1): 64, 124, 144, 151, 242, 270, 285, 326, 427, 555, 596, 700, 743, 803, 817, 832, 842, 906, 930, 947, 962, 974, 1006, 1055, 1084, 1119, 1138, 1205, 1224, 1269, 1289, 1319, 1419, 1455, 1472, 1516, 1630, 1672, 2702, 3143, 3146, 3148, 3152, 3156, 3188, 3232, 3244, 3247
Zero-point energy: 92.7 kcal/mol
Entropy at 298.15 K (vibrations below 60 cm^-1 counted as 60): 389.8 J/(mol K)
Rotational constants (GHz): 3.494, 0.835, 0.699

## CCOCC(C)(C)c1ccnc(S)c1, C11H17NOS

31
CCOCC(C)(C)c1ccnc(S)c1 C11H17NOS
C 0.708 -0.374 0.873
H 2.411 -0.552 -0.458
C -1.761 2.469 -2.326
N 2.414 1.369 2.298
H -0.153 1.194 -2.990
H -1.762 0.477 -3.159
O -0.997 0.503 -1.246
H 0.595 -0.664 -1.831
H -0.699 0.107 2.434
H 3.817 0.979 0.850
H -2.098 -0.561 0.790
C 0.294 0.255 2.036
C -1.556 -1.502 0.729
C 2.012 -0.103 0.440
H -1.464 -1.926 1.729
H -2.147 -2.193 0.127
C -0.187 -1.317 0.083
H 1.464 -2.613 -0.529
H -2.739 2.377 -1.859
C -0.375 -0.755 -1.325
H -1.131 3.086 -1.689
H -1.879 2.966 -3.288
H 1.765 2.533 4.394
H -0.991 -1.451 -1.911
H 0.642 -3.122 0.946
S 0.612 1.892 4.181
H -0.133 -3.362 -0.623
C 1.177 1.109 2.706
C 0.493 -2.685 -0.041
C -1.137 1.108 -2.515
C 2.807 0.759 1.172

Harmonic vibrations (cm^-1): 24, 38, 66, 106, 130, 161, 163, 178, 232, 246, 249, 251, 287, 315, 321, 338, 343, 411, 436, 452, 493, 510, 545, 646, 714, 754, 805, 825, 846, 890, 893, 914, 921, 947, 962, 986, 1005, 1010, 1054, 1070, 1125, 1139, 1153, 1176, 1179, 1191, 1212, 1248, 1252, 1288, 1307, 1316, 1338, 1383, 1396, 1409, 1414, 1422, 1453, 1493, 1493, 1495, 1507, 1509, 1513, 1517, 1524, 1536, 1589, 1640, 2720, 2967, 2982, 3006, 3014, 3035, 3038, 3050, 3108, 3113, 3121, 3131, 3134, 3137, 3175, 3200, 3212
Zero-point energy: 164.2 kcal/mol
Entropy at 298.15 K (vibrations below 60 cm^-1 counted as 60): 513.9 J/(mol K)
Rotational constants (GHz): 0.779, 0.368, 0.325